# Computed tautomeric equilibria (gas phase, 298.15 K, machine-learned potential, ±2 kJ/mol)

tautomer A: tautomer B; ΔH (A to B) (kJ/mol); ΔG (A to B) (kJ/mol)
- C=CC1CC(C(C)=O)CCC1CN: C=CC1CC(C(=C)O)CCC1CN; 49.3; 53.3
- C=CC1CC(C(C)=O)CCC1CN: C=CC1CC(=C(C)O)CCC1CN; 46.8; 46.3
- O=[N+]([O-])CC(F)Br: [O-][N+](O)=CC(F)Br; 50.5; 50.1
- COc1nc(OC(C)=O)c[nH]1: C=C(O)Oc1c[nH]c(OC)n1; 102.8; 106.4
- COc1nc(OC(C)=O)c[nH]1: COc1ncc(OC(C)=O)[nH]1; 13.5; 13.4
- COc1nc(OC(C)=O)c[nH]1: C=C(O)Oc1cnc(OC)[nH]1; 128.1; 130.3
- C#Cc1nc2ccc(C3CC3)cc2[nH]1: C#Cc1nc2cc(C3CC3)ccc2[nH]1; 1.3; 1.2
- CCc1nc2ccc(S)cc2[nH]1: CCc1nc2c([nH]1)=CCC(=S)C=2; 116.0; 116.4
- CCc1nc2ccc(S)cc2[nH]1: CCc1nc2c([nH]1)C=CC(=S)C2; 84.7; 86.7
- CCc1nc2ccc(S)cc2[nH]1: CC=c1nc2c([nH]1)=CC=C(S)C2; 146.1; 145.7
- CCc1nc2ccc(S)cc2[nH]1: CCC1=NC2=CCC(=S)CC2=N1; 148.2; 150.3
- CC(C)CC#CCC=O: CC(C)CC#CC=CO; 5.0; 8.0
- NC(=O)CC=NCC1CC1: NC(O)=CC=NCC1CC1; 28.7; 32.4
- NC(=O)CC=NCC1CC1: NC(=O)C=CNCC1CC1; -16.5; -16.1
- NC(=O)CC=NCC1CC1: N=C(O)C=CNCC1CC1; 46.7; 48.3
- NC(=O)CC=NCC1CC1: N=C(O)CC=NCC1CC1; 49.3; 51.3
- CC(CCl)C(N)=O: CC(CCl)=C(N)O; 90.3; 88.7
- CC(CCl)C(N)=O: CC(CCl)C(=N)O; 51.4; 52.4